Computed bond strengths of O=C(NC1(F)CCCO1)c1nc(B(O)O)oc1NCB(O)O (isolated molecules, 298.15 K, some bonds left out, ±0.7 kcal/mol)

bond	radicals formed	bond dissociation enthalpy (kcal/mol)
C-N	O=[C]c1nc(B(O)O)oc1NCB(O)O + [NH]C1(F)CCCO1	102.0
C-N	[NH]C(=O)c1nc(B(O)O)oc1NCB(O)O + F[C]1CCCO1	104.8
C-F	O=C(N[C]1CCCO1)c1nc(B(O)O)oc1NCB(O)O + fluorine atom, [F]	116.7
C-C	O=[C]NC1(F)CCCO1 + OB(O)CNc1[c]nc(B(O)O)o1	118.8
C-B	O=C(NC1(F)CCCO1)c1n[c]oc1NCB(O)O + O[B]O	129.4
B-O	O=C(NC1(F)CCCO1)c1nc([B]O)oc1NCB(O)O + hydroxyl radical, [OH]	151.6
C-N	O=C(NC1(F)CCCO1)c1[c]oc(B(O)O)n1 + [NH]CB(O)O	116.8
C-N	[NH]c1oc(B(O)O)nc1C(=O)NC1(F)CCCO1 + [CH2]B(O)O	66.6
C-B	[CH2]Nc1oc(B(O)O)nc1C(=O)NC1(F)CCCO1 + O[B]O	94.5
B-O	O=C(NC1(F)CCCO1)c1nc(B(O)O)oc1NC[B]O + hydroxyl radical, [OH]	151.1
N-H	O=C([N]C1(F)CCCO1)c1nc(B(O)O)oc1NCB(O)O + hydrogen atom, [H]	113.8
C-H	O=C(NC1(F)[CH]CCO1)c1nc(B(O)O)oc1NCB(O)O + hydrogen atom, [H]	100.4
C-H	O=C(NC1(F)C[CH]CO1)c1nc(B(O)O)oc1NCB(O)O + hydrogen atom, [H]	98.6
C-H	O=C(NC1(F)CC[CH]O1)c1nc(B(O)O)oc1NCB(O)O + hydrogen atom, [H]	96.5
O-H	[O]B(O)c1nc(C(=O)NC2(F)CCCO2)c(NCB(O)O)o1 + hydrogen atom, [H]	118.5
N-H	O=C(NC1(F)CCCO1)c1nc(B(O)O)oc1[N]CB(O)O + hydrogen atom, [H]	87.6
C-H	O=C(NC1(F)CCCO1)c1nc(B(O)O)oc1N[CH]B(O)O + hydrogen atom, [H]	84.5